**Calculated bond dissociation enthalpy by substituent (gas phase, 298.15 K, ±0.5 kcal/mol)**

substituent      molecule               product                          bond dissociation enthalpy (kcal/mol)
acetoxy          COCC(OC(C)=O)OC(C)=O   [CH2]C(=O)OC(COC)OC(C)=O + [H]   98.7
phenyl           COCC(OC(C)=O)c1ccccc1  [CH2]C(=O)OC(COC)c1ccccc1 + [H]  98.8
hydroxy          COCC(O)OC(C)=O         [CH2]C(=O)OC(O)COC + [H]         100.1
H                COCCOC(C)=O            [CH2]C(=O)OCCOC + [H]            98.9
ethyl            CCC(COC)OC(C)=O        [CH2]C(=O)OC(CC)COC + [H]        98.7
trifluoromethyl  COCC(OC(C)=O)C(F)(F)F  [CH2]C(=O)OC(COC)C(F)(F)F + [H]  98.9

substituent     molecule                      product                                bond dissociation enthalpy (kcal/mol)
methyl          CCC(N)C[N+](=O)[O-]           C[CH]C(N)C[N+](=O)[O-] + [H]           99.4
aminomethyl     NCCC(N)C[N+](=O)[O-]          NC[CH]C(N)C[N+](=O)[O-] + [H]          100.2
methoxy         COCC(N)C[N+](=O)[O-]          CO[CH]C(N)C[N+](=O)[O-] + [H]          95.9
amino           NCC(N)C[N+](=O)[O-]           N[CH]C(N)C[N+](=O)[O-] + [H]           93.1
acetyl          CC(=O)CC(N)C[N+](=O)[O-]      CC(=O)[CH]C(N)C[N+](=O)[O-] + [H]      94.3
H               CC(N)C[N+](=O)[O-]            [CH2]C(N)C[N+](=O)[O-] + [H]           102.6
methylsulfonyl  CS(=O)(=O)CC(N)C[N+](=O)[O-]  CS(=O)(=O)[CH]C(N)C[N+](=O)[O-] + [H]  100.0
isopropyl       CC(C)CC(N)C[N+](=O)[O-]       CC(C)[CH]C(N)C[N+](=O)[O-] + [H]       99.4